Computed vibrations of N#C[C@](N)(Cc1cccs1)Oc1ccccc1, C13H12N2OS (gas phase, harmonic)

Frequencies (harmonic, cm-1): 9, 29, 44, 64, 99, 117, 147, 186, 229, 250, 272, 338, 365, 375, 416, 428, 442, 490, 512, 548, 579, 596, 621, 621, 666, 706, 710, 716, 746, 765, 784, 816, 838, 847, 868, 872, 918, 920, 932, 985, 993, 1003, 1013, 1024, 1048, 1066, 1099, 1102, 1172, 1178, 1194, 1230, 1246, 1263, 1303, 1309, 1327, 1357, 1385, 1402, 1473, 1480, 1489, 1531, 1576, 1637, 1647, 1659, 2290, 3074, 3130, 3186, 3194, 3205, 3208, 3211, 3215, 3226, 3254, 3509, 3606
Zero-point energy: 140.6 kcal/mol
Entropy at 298.15 K (vibrations below 60 cm^-1 counted as 60): 518.8 J/(mol K)
Rotational constants (GHz): 0.688, 0.312, 0.237